Bond lengths and angles (calculated, gas phase, atoms numbered as in the SMILES, hydrogens last)

**CS(=O)(=O)[C@@H](N)C(=O)OCC#N**

bond     length (Å)
C1-S2    1.765
S2=O3    1.435
S2=O4    1.431
S2-C5    1.838
C5-N6    1.427
C5-C7    1.506
C7=O8    1.202
C7-O9    1.343
O9-C10   1.428
C10-C11  1.468
C11#N12  1.155
C1-H13   1.088
C1-H14   1.087
C1-H15   1.087
C5-H16   1.091
N6-H17   1.011
N6-H18   1.011
C10-H19  1.087
C10-H20  1.084

angle       value (degrees)
C1-S2-O3    108.2
C1-S2-O4    108.9
C1-S2-C5    105.4
O3-S2-O4    120.7
O3-S2-C5    104.6
O4-S2-C5    108.0
S2-C5-N6    113.9
S2-C5-C7    108.9
N6-C5-C7    110.1
C5-C7-O8    123.9
C5-C7-O9    111.9
O8-C7-O9    124.2
C7-O9-C10   114.1
O9-C10-C11  110.4

**CS(=O)(=O)[C@@H](N)C(=O)OCC(F)(F)F**

bond     length (Å)
C1-S2    1.763
S2=O3    1.435
S2=O4    1.435
S2-C5    1.836
C5-N6    1.429
C5-C7    1.511
C7=O8    1.202
C7-O9    1.342
O9-C10   1.420
C10-C11  1.512
C11-F12  1.332
C11-F13  1.335
C11-F14  1.332
C1-H15   1.085
C1-H16   1.086
C1-H17   1.088
C5-H18   1.090
N6-H19   1.011
N6-H20   1.012
C10-H21  1.086
C10-H22  1.085

angle       value (degrees)
C1-S2-O3    108.6
C1-S2-O4    109.0
C1-S2-C5    105.6
O3-S2-O4    120.1
O3-S2-C5    105.2
O4-S2-C5    107.5
S2-C5-N6    110.3
S2-C5-C7    107.0
N6-C5-C7    114.3
C5-C7-O8    123.1
C5-C7-O9    111.7
O8-C7-O9    125.2
C7-O9-C10   116.2
O9-C10-C11  109.1

**CS(=O)(=O)[C@@H](N)C(=O)OCC1CC1**

bond     length (Å)
C1-S2    1.763
S2=O3    1.436
S2=O4    1.435
S2-C5    1.833
C5-N6    1.431
C5-C7    1.514
C7=O8    1.207
C7-O9    1.325
O9-C10   1.450
C10-C11  1.492
C11-C12  1.501
C12-C13  1.502
C13-C11  1.504
C1-H14   1.085
C1-H15   1.088
C1-H16   1.086
C5-H17   1.089
N6-H18   1.012
N6-H19   1.012
C10-H20  1.088
C10-H21  1.087
C11-H22  1.081
C12-H23  1.079
C12-H24  1.079
C13-H25  1.078
C13-H26  1.080

angle       value (degrees)
C1-S2-O3    108.4
C1-S2-O4    108.9
C1-S2-C5    105.8
O3-S2-O4    119.9
O3-S2-C5    105.1
O4-S2-C5    107.9
S2-C5-N6    109.8
S2-C5-C7    107.4
N6-C5-C7    114.3
C5-C7-O8    121.9
C5-C7-O9    112.0
O8-C7-O9    126.0
C7-O9-C10   116.6
O9-C10-C11  110.5

**CS(=O)(=O)[C@@H](N)C(=O)OCCO**

bond     length (Å)
C1-S2    1.763
S2=O3    1.432
S2=O4    1.443
S2-C5    1.842
C5-N6    1.432
C5-C7    1.525
C7=O8    1.204
C7-O9    1.322
O9-C10   1.448
C10-C11  1.514
C11-O12  1.406
C1-H13   1.086
C1-H14   1.088
C1-H15   1.083
C5-H16   1.089
N6-H17   1.013
N6-H18   1.007
C10-H19  1.089
C10-H20  1.085
C11-H21  1.090
C11-H22  1.092
O12-H23  0.964

angle       value (degrees)
C1-S2-O3    108.6
C1-S2-O4    107.6
C1-S2-C5    104.1
O3-S2-O4    119.7
O3-S2-C5    108.3
O4-S2-C5    107.5
S2-C5-N6    111.2
S2-C5-C7    105.7
N6-C5-C7    111.9
C5-C7-O8    122.5
C5-C7-O9    111.0
O8-C7-O9    126.5
C7-O9-C10   116.2
O9-C10-C11  110.5

**CS(=O)(=O)[C@@H](N)C(=O)OCCl**

bond      length (Å)
C1-S2     1.763
S2=O3     1.435
S2=O4     1.435
S2-C5     1.836
C5-N6     1.430
C5-C7     1.511
C7=O8     1.201
C7-O9     1.343
O9-C10    1.411
C10-Cl11  1.770
C1-H12    1.086
C1-H13    1.088
C1-H14    1.085
C5-H15    1.090
N6-H16    1.011
N6-H17    1.012
C10-H18   1.081
C10-H19   1.083

angle        value (degrees)
C1-S2-O3     109.0
C1-S2-O4     108.6
C1-S2-C5     105.7
O3-S2-O4     120.0
O3-S2-C5     107.4
O4-S2-C5     105.2
S2-C5-N6     110.2
S2-C5-C7     107.1
N6-C5-C7     114.2
C5-C7-O8     123.2
C5-C7-O9     111.9
O8-C7-O9     124.8
C7-O9-C10    115.4
O9-C10-Cl11  111.0

**CS(=O)(=O)[C@@H](N)C(=O)OCS**

bond     length (Å)
C1-S2    1.764
S2=O3    1.433
S2=O4    1.436
S2-C5    1.836
C5-N6    1.429
C5-C7    1.508
C7=O8    1.200
C7-O9    1.345
O9-C10   1.435
C10-S11  1.796
C1-H12   1.086
C1-H13   1.088
C1-H14   1.087
C5-H15   1.090
N6-H16   1.013
N6-H17   1.012
C10-H18  1.084
C10-H19  1.084
S11-H20  1.338

angle       value (degrees)
C1-S2-O3    108.8
C1-S2-O4    108.3
C1-S2-C5    106.5
O3-S2-O4    120.1
O3-S2-C5    107.9
O4-S2-C5    104.4
S2-C5-N6    109.3
S2-C5-C7    109.2
N6-C5-C7    110.3
C5-C7-O8    124.4
C5-C7-O9    110.8
O8-C7-O9    124.7
C7-O9-C10   114.5
O9-C10-S11  112.9